Bond dissociation enthalpy by substituent, computed (isolated molecules, 298.15 K, machine-learned potential, ±0.03 eV)

substituent	molecule	product	bond dissociation enthalpy (eV)
4-cyanophenyl	N#Cc1ccc(C(C=O)Cc2cccs2)cc1	N#Cc1ccc([C](C=O)Cc2cccs2)cc1 + [H]	3.616
H	O=CCCc1cccs1	O=C[CH]Cc1cccs1 + [H]	3.956
acetyl	CC(=O)C(C=O)Cc1cccs1	CC(=O)[C](C=O)Cc1cccs1 + [H]	3.780
carbamoyl	NC(=O)C(C=O)Cc1cccs1	NC(=O)[C](C=O)Cc1cccs1 + [H]	3.718
aminomethyl	NCC(C=O)Cc1cccs1	NC[C](C=O)Cc1cccs1 + [H]	3.904
4-nitrophenyl	O=CC(Cc1cccs1)c1ccc([N+](=O)[O-])cc1	O=C[C](Cc1cccs1)c1ccc([N+](=O)[O-])cc1 + [H]	3.626

substituent	molecule	product	bond dissociation enthalpy (eV)
4-pyridyl	FC(F)c1cccc(Cc2ccncc2)c1	FC(F)c1c[c]cc(Cc2ccncc2)c1 + [H]	4.907
amino	NCc1cccc(C(F)F)c1	NCc1c[c]cc(C(F)F)c1 + [H]	4.888
H	Cc1cccc(C(F)F)c1	Cc1c[c]cc(C(F)F)c1 + [H]	4.894
ethynyl	C#CCc1cccc(C(F)F)c1	C#CCc1c[c]cc(C(F)F)c1 + [H]	4.903
4-fluorophenyl	Fc1ccc(Cc2cccc(C(F)F)c2)cc1	Fc1ccc(Cc2c[c]cc(C(F)F)c2)cc1 + [H]	4.898
chloro	FC(F)c1cccc(CCl)c1	FC(F)c1c[c]cc(CCl)c1 + [H]	4.912
hydroxy	OCc1cccc(C(F)F)c1	OCc1c[c]cc(C(F)F)c1 + [H]	4.897

substituent	molecule	product	bond dissociation enthalpy (eV)
tert-butyl	C=CCCCC(C)(C)C	C=CCC[CH]C(C)(C)C + [H]	4.306
methoxy	C=CCCCOC	C=CCC[CH]OC + [H]	4.134
methoxycarbonyl	C=CCCCC(=O)OC	C=CCC[CH]C(=O)OC + [H]	4.100
2-hydroxyethyl	C=CCCCCCO	C=CCC[CH]CCO + [H]	4.270
aminomethyl	C=CCCCCN	C=CCC[CH]CN + [H]	4.302
hydroxy	C=CCCCO	C=CCC[CH]O + [H]	4.100
carboxymethyl	C=CCCCCC(=O)O	C=CCC[CH]CC(=O)O + [H]	4.324
cyano	C=CCCCC#N	C=CCC[CH]C#N + [H]	4.056
dimethylphosphino	C=CCCCP(C)C	C=CCC[CH]P(C)C + [H]	4.143
mercapto	C=CCCCS	C=CCC[CH]S + [H]	4.096
cyanomethyl	C=CCCCCC#N	C=CCC[CH]CC#N + [H]	4.344
dimethylamino	C=CCCCN(C)C	C=CCC[CH]N(C)C + [H]	4.002